Computed geometry (isolated molecules, Å, at the energy minimum)

C[Si](C)(C)[C@H]1C[C@H](S)C[C@H]2C[C@H]21, C10H20SSi:

32
C[Si](C)(C)[C@H]1C[C@H](S)C[C@H]2C[C@H]21 C10H20SSi
C 1.3315 -0.2167 -0.7872
H 0.9059 -2.2943 3.1833
H -1.1032 2.5642 -2.0691
C -1.1805 -2.2785 0.6643
H 0.2369 0.3236 -3.3189
H 1.5231 2.8161 -0.6252
C -1.3782 -0.0299 2.7129
H -0.5772 -2.7728 -0.0990
C -1.6703 0.5360 -1.4215
H 0.9579 1.0959 0.8357
C 1.7247 0.7929 -1.8659
H -1.2459 1.8635 0.2658
H -2.0936 -1.9162 0.1915
H -1.4519 -0.4753 -1.7391
C -0.6850 1.5923 -1.8477
H 2.4741 0.3473 -2.5219
H -2.2653 0.3633 2.2141
S 2.5932 2.2471 -1.1929
H -0.8733 0.8026 3.2058
C 1.2285 -1.5990 2.4065
Si -0.2454 -0.8896 1.4993
H -1.7127 -0.7207 3.4886
C 0.3710 0.3788 0.2473
C 0.5061 1.1831 -2.6983
H -1.4628 -3.0348 1.3993
H 2.2254 -0.5860 -0.2835
C -0.7629 1.1566 -0.3972
H 1.8907 -2.1431 1.7315
H 1.8135 -0.8123 2.8856
H -2.7209 0.7850 -1.3956
H 0.7748 1.9936 -3.3737
H 0.8718 -1.0728 -1.2946

Rotational constants (GHz): 1.081, 0.484, 0.413

C[Si](C)(C)[C@H]1C[C@H](S)C[C@H]2C[C@@H]21, C10H20SSi:

32
C[Si](C)(C)[C@H]1C[C@H](S)C[C@H]2C[C@@H]21 C10H20SSi
S -2.9680 1.6599 -1.9573
C 2.0176 -1.6264 -1.8665
H 2.9262 -1.0241 -1.9140
H -2.2030 0.0928 -0.3405
H -2.7634 1.6319 1.2629
H -2.4088 3.0233 0.2412
H -0.8125 0.0480 1.4760
C -0.4373 -2.4051 -0.2335
H -0.0218 2.8077 0.5667
H 1.0227 2.2620 2.5677
H 2.3062 -2.6724 -1.9828
H -0.4196 0.2671 -2.0231
H -0.9919 -2.2919 0.6995
C 0.0993 1.7271 2.3953
H 2.5166 -2.8851 1.1138
H 1.6967 -1.7007 2.1334
H -0.1869 -3.4621 -0.3394
H 3.1187 -1.2305 1.2052
H -0.4215 1.4279 3.2939
H 1.5527 1.0543 -0.1840
H -1.1059 -2.1431 -1.0557
C -1.8531 1.0789 -0.6443
C -0.6505 2.1518 1.1593
C -0.0471 0.7802 1.2311
C -0.3954 0.9438 -1.1650
C 0.6426 0.4541 -0.0781
H 1.3960 -1.3585 -2.7221
Si 1.1157 -1.3584 -0.2502
C 2.2134 -1.8392 1.1827
H -0.0907 1.9142 -1.5607
H -2.8151 0.6188 -2.7846
C -2.0319 2.0535 0.5733

Rotational constants (GHz): 0.975, 0.482, 0.372